## Reaction enthalpies from bond strengths, calculated (gas phase, 298.15 K, bond dissociation enthalpies in kJ/mol, machine-learned potential, ±3 kJ/mol)

N#Cc1cc(C(=O)N(B(O)O)c2cncs2)c(Cl)c(C(N)(F)F)c1 + CCl → C + N#Cc1cc(C(=O)N(B(O)O)c2cncs2)c(Cl)c(C(N)(F)F)c1Cl; broken H-C in N#Cc1cc(C(=O)N(B(O)O)c2cncs2)c(Cl)c(C(N)(F)F)c1 484.8, C-Cl in CCl 349.7; formed H-C in C 438.0, C-Cl in N#Cc1cc(C(=O)N(B(O)O)c2cncs2)c(Cl)c(C(N)(F)F)c1Cl 377.7; ΔH 834.5 - 815.7 = 18.8 kJ/mol